Computed reaction thermochemistry (gas phase, 298.15 K, from a machine-learned potential, ±0.6 kcal/mol)

reaction                                                                               type                                                            heat of reaction (kcal/mol)  ΔG (kcal/mol)
CP(C)c1nscc1CCl + hydrogen chloride, Cl ⇌ Cc1csnc1P(C)C + chlorine, ClCl               reverse of the chlorination of a saturated carbon               27.7                         26.8
Cc1csnc1P(C)CCl + hydrogen chloride, Cl ⇌ Cc1csnc1P(C)C + chlorine, ClCl               reverse of the chlorination of a saturated carbon               27.2                         26.0
Cc1c(P(C)C)nsc1Cl + hydrogen chloride, Cl ⇌ Cc1csnc1P(C)C + chlorine, ClCl             reverse of the chlorination of the aromatic ring                26.9                         26.4
Cc1c(P(C)C)nsc1[N+](=O)[O-] + water, O ⇌ Cc1csnc1P(C)C + nitric acid, O[N+](=O)[O-]    reverse of the nitration of the aromatic ring with nitric acid  24.2                         22.5
Cc1nnsc1[N+](=O)[O-] + water, O ⇌ Cc1csnn1 + nitric acid, O[N+](=O)[O-]                reverse of the nitration of the aromatic ring with nitric acid  20.6                         19.1
Cc1nnsc1Cl + hydrogen chloride, Cl ⇌ Cc1csnn1 + chlorine, ClCl                         reverse of the chlorination of the aromatic ring                23.8                         23.6
ClCc1csnn1 + hydrogen chloride, Cl ⇌ Cc1csnn1 + chlorine, ClCl                         reverse of the chlorination of a saturated carbon               24.9                         24.3
C=NO + Cc1n[nH]c(C)n1 ⇌ Cc1n[nH]c(C=NO)n1 + methane, C                                 reverse of the exchange of groups with methane                  -6.6                         -4.1
Cc1n[nH]c(CNO)n1 ⇌ Cc1n[nH]c(C=NO)n1 + hydrogen, [H][H]                                reverse of the hydrogenation of the C=N bond                    14.2                         5.4
ON=Cc1nc(CCl)n[nH]1 + hydrogen chloride, Cl ⇌ Cc1n[nH]c(C=NO)n1 + chlorine, ClCl       reverse of the chlorination of a saturated carbon               25.9                         24.8
Cc1n[nH]c([N+](=O)[O-])c1C#N + water, O ⇌ Cc1n[nH]cc1C#N + nitric acid, O[N+](=O)[O-]  reverse of the nitration of the aromatic ring with nitric acid  21.8                         20.5
N#Cc1c[nH]nc1CCl + hydrogen chloride, Cl ⇌ Cc1n[nH]cc1C#N + chlorine, ClCl             reverse of the chlorination of a saturated carbon               24.7                         23.9
Cc1n[nH]c(Cl)c1C#N + hydrogen chloride, Cl ⇌ Cc1n[nH]cc1C#N + chlorine, ClCl           reverse of the chlorination of the aromatic ring                25.1                         24.7
hydrogen cyanide, C#N + Cc1c[nH]nc1C ⇌ Cc1n[nH]cc1C#N + methane, C                     reverse of the exchange of groups with methane                  -10.6                        -9.8
Cc1n[nH]nc1Cl + hydrogen bromide, Br ⇌ Cc1n[nH]nc1Br + hydrogen chloride, Cl           reverse of the exchange of bromine for chlorine                 -1.1                         -1.0
ClCc1n[nH]nc1Br + hydrogen chloride, Cl ⇌ Cc1n[nH]nc1Br + chlorine, ClCl               reverse of the chlorination of a saturated carbon               24.9                         24.0